Heats of reaction (computed, isolated molecules, 298.15 K, machine-learned potential, ±0.6 kcal/mol)

reaction,type,reaction enthalpy (kcal/mol)
Brc1ncno1 + chlorine (ClCl) ⇌ Clc1noc(Br)n1 + hydrogen chloride (Cl),chlorination of the aromatic ring,-25.0
Brc1ncno1 + nitric acid (O[N+](=O)[O-]) ⇌ O=[N+]([O-])c1noc(Br)n1 + water (O),nitration of the aromatic ring with nitric acid,-16.3